Enthalpies of isomers (computed, gas phase, 298.15 K)

**C3H6ClFOS (±0.7 kJ/mol)**

isomer	relative enthalpy (kJ/mol)
C[S@@](=O)[C@@H](F)CCl	0.0
C[S@@](=O)[C@H](F)CCl	1.7

**C3H4BBrN2O2 (±1.7 kJ/mol)**

isomer	relative enthalpy (kJ/mol)
OB(O)n1cc(Br)cn1	0.0
OB(O)c1cc(Br)n[nH]1	30.3

**C15H18F3N3O3 (±4 kJ/mol)**

isomer	relative enthalpy (kJ/mol)
Cc1ncc(OC(F)(F)F)c(C[C@@]2(C(N)=O)CC[C@](C)(C=O)C2)n1	0.0
CCO[C@@H](C(=O)[C@@H]1CN(C(F)(F)F)CN1)c1ccnc(C(C)=O)c1	147.3

**C9H19BNO5PS (±1.2 kJ/mol)**

isomer	relative enthalpy (kJ/mol)
COC(=O)[C@@]1(CO)C[C@@H](B(O)O)S[C@@H](P(C)C)N1	0.0
COC(=O)[C@@]1(CO)C[C@H](B(O)O)S[C@H](P(C)C)N1	6.0

**C11H19FN3O5PS (±1.3 kJ/mol)**

isomer	relative enthalpy (kJ/mol)
CP(C)[C@@]1(CCCO)O[C@@](NOC#N)(C(N)=O)SC[C@]1(O)F	0.0
CP(C)[C@@]1(CCCO)O[C@](NOC#N)(C(N)=O)SC[C@]1(O)F	3.5
CP(C)[C@@]1(CCCO)O[C@@](NOC#N)(C(N)=O)SC[C@@]1(O)F	15.8

**C15H24ClN3O2S (±1.3 kJ/mol)**

isomer	relative enthalpy (kJ/mol)
C=C[C@@H]1[C@@H](NC(=O)[C@H]2CCCN2)CN(C)[C@H](C(C)=O)[C@]1(S)Cl	0.0
C=C[C@@H]1[C@H](NC(=O)[C@@H]2CCCN2)CN(C)[C@H](C(C)=O)[C@@]1(S)Cl	11.7
C=C[C@@H]1[C@@H](NC(=O)[C@@H]2CCCN2)CN(C)[C@H](C(C)=O)[C@@]1(S)Cl	15.9
C=C[C@@H]1[C@@H](NC(=O)[C@@H]2CCCN2)CN(C)[C@@H](C(C)=O)[C@@]1(S)Cl	25.7